**Effects of one substituent (calculated, gas phase, 298.15 K, from a machine-learned potential, ±0.5 kcal/mol)**

Bond dissociation enthalpy:

substituent    molecule                    product                                bond dissociation enthalpy (kcal/mol)
H              ClCCCc1ccc(Cl)cc1           [CH2]CCl + [CH2]c1ccc(Cl)cc1           77.9
methyl         CC(Cl)CCc1ccc(Cl)cc1        [CH2]C(C)Cl + [CH2]c1ccc(Cl)cc1        78.2
hydroxy        OC(Cl)CCc1ccc(Cl)cc1        [CH2]C(O)Cl + [CH2]c1ccc(Cl)cc1        78.5
methylthio     CSC(Cl)CCc1ccc(Cl)cc1       [CH2]C(Cl)SC + [CH2]c1ccc(Cl)cc1       78.6
carboxymethyl  O=C(O)CC(Cl)CCc1ccc(Cl)cc1  [CH2]C(Cl)CC(=O)O + [CH2]c1ccc(Cl)cc1  78.6
cyclopropyl    Clc1ccc(CCC(Cl)C2CC2)cc1    [CH2]c1ccc(Cl)cc1 + [CH2]C(Cl)C1CC1    78.8

Deprotonation enthalpy:

substituent      molecule             product                 deprotonation enthalpy (kcal/mol)
cyano            N#CCNCC1CC1          N#CC[N-]CC1CC1          373.4
carbamoyl        NC(=O)CNCC1CC1       NC(=O)C[N-]CC1CC1       374.5
acetamido        CC(=O)NCNCC1CC1      CC(=O)NC[N-]CC1CC1      376.1
trifluoromethyl  FC(F)(F)CNCC1CC1     FC(F)(F)C[N-]CC1CC1     376.2
formyl           O=CCNCC1CC1          O=CC[N-]CC1CC1          377.3
hydroxymethyl    OCCNCC1CC1           OCC[N-]CC1CC1           377.9
acetyl           CC(=O)CNCC1CC1       CC(=O)C[N-]CC1CC1       378.5
hydroxy          OCNCC1CC1            OC[N-]CC1CC1            378.6
methoxy          COCNCC1CC1           COC[N-]CC1CC1           379.7
aminomethyl      NCCNCC1CC1           NCC[N-]CC1CC1           382.6
phenyl           c1ccc(CNCC2CC2)cc1   c1ccc(C[N-]CC2CC2)cc1   383.4
ethynyl          C#CCNCC1CC1          C#CC[N-]CC1CC1          383.7
methoxycarbonyl  COC(=O)CNCC1CC1      COC(=O)C[N-]CC1CC1      383.9
amino            NCNCC1CC1            NC[N-]CC1CC1            384.3
benzyl           c1ccc(CCNCC2CC2)cc1  c1ccc(CC[N-]CC2CC2)cc1  384.4
dimethylamino    CN(C)CNCC1CC1        CN(C)C[N-]CC1CC1        384.9
tert-butyl       CC(C)(C)CNCC1CC1     CC(C)(C)C[N-]CC1CC1     385.7
vinyl            C=CCNCC1CC1          C=CC[N-]CC1CC1          385.8
cyclopropyl      C1CC1CNCC1CC1        C1CC1C[N-]CC1CC1        385.9
ethyl            CCCNCC1CC1           CCC[N-]CC1CC1           386.7
isopropyl        CC(C)CNCC1CC1        CC(C)C[N-]CC1CC1        387.1
methyl           CCNCC1CC1            CC[N-]CC1CC1            389.5
H                CNCC1CC1             C[N-]CC1CC1             390.2

Proton affinity:

substituent     molecule                  product                       proton affinity (kcal/mol)
cyanomethyl     COCC(O)(C#N)CCC#N         COCC(O)(C#[NH+])CCC#N         192.7
H               COCC(C)(O)C#N             COCC(C)(O)C#[NH+]             192.9
vinyl           C=CCC(O)(C#N)COC          C=CCC(O)(C#[NH+])COC          194.6
trimethylsilyl  COCC(O)(C#N)C[Si](C)(C)C  COCC(O)(C#[NH+])C[Si](C)(C)C  196.0
aminomethyl     COCC(O)(C#N)CCN           COCC(O)(C#[NH+])CCN           196.9
dimethylamino   COCC(O)(C#N)CN(C)C        COCC(O)(C#[NH+])CN(C)C        197.1